## Geometry and vibrations of O=C1C[C@@H](O)CCN1C(F)(F)F, C6H8F3NO2 (computed, gas phase, Å, at the energy minimum)

20
C6H8F3NO2
C -1.6311 -0.2458 0.0073
C 1.1788 -0.0262 -0.6549
H -1.2765 1.6884 0.8460
F 0.5407 2.9827 1.0789
H 0.9870 -2.0025 -1.3391
H -0.5300 0.3630 1.7438
O 2.3660 0.0209 -0.8750
N 0.5050 0.9937 0.0191
C 1.3176 2.0541 0.5135
H 0.1138 -2.8136 0.7696
C -0.7547 0.7433 0.7469
F 2.0007 2.6430 -0.4538
C -0.8610 -1.5078 -0.3103
F 2.1824 1.6561 1.4491
O -0.4344 -2.0441 0.9354
C 0.3222 -1.1532 -1.1890
H -1.9979 0.1927 -0.9215
H -2.4889 -0.4797 0.6362
H -0.0343 -0.8420 -2.1738
H -1.5052 -2.2230 -0.8284

Frequencies (harmonic, cm-1): 42, 59, 108, 162, 222, 230, 290, 321, 370, 383, 407, 430, 505, 522, 586, 594, 618, 661, 740, 765, 862, 892, 929, 996, 1018, 1038, 1088, 1127, 1158, 1180, 1215, 1224, 1254, 1264, 1287, 1314, 1341, 1358, 1394, 1403, 1438, 1456, 1466, 1488, 1531, 1780, 3031, 3052, 3062, 3067, 3113, 3117, 3151, 3843
Zero-point energy: 394.5 kJ/mol
Entropy at 298.15 K (vibrations below 60 cm^-1 counted as 60): 426.7 J/(mol K)
Rotational constants (GHz): 1.665, 0.717, 0.610